# Conformers (computed, gas phase, atoms numbered as in the SMILES, hydrogens last, ±0.1 kcal/mol)

## CC(=O)N(C(=O)Nc1ccc[nH]1)[C@@H]1O[C@@H](S(N)(=O)=O)CS1

conformer  shape                                                                                                                                                           energy above the lowest (kcal/mol)
1          C1-C2-N4-C5 -168°; C2-N4-C5-O6 166°; N4-C5-N7-C8 178°; C5-N7-C8-C9 -177°; C2-N4-C13-O14 -107°; hydrogen bond N7-H···O3 1.76 Å; hydrogen bond N12-H···O6 2.05 Å  0.00
2          C1-C2-N4-C5 -13°; C2-N4-C5-O6 -43°; N4-C5-N7-C8 170°; C5-N7-C8-C9 -174°; C2-N4-C13-O14 -124°; hydrogen bond N7-H···O14 2.02 Å; hydrogen bond N12-H···O6 2.08 Å  0.60
3          C1-C2-N4-C5 -173°; C2-N4-C5-O6 171°; N4-C5-N7-C8 178°; C5-N7-C8-C9 -176°; C2-N4-C13-O14 48°; hydrogen bond N7-H···O3 1.74 Å; hydrogen bond N12-H···O6 2.04 Å    1.29

## CC(=O)N(C(=O)Nc1ccsc1)[C@@H]1CCNCO1

conformer  shape                                                                                                                                              energy above the lowest (kcal/mol)
1          C1-C2-N4-C5 11°; C2-N4-C5-O6 36°; N4-C5-N7-C8 -170°; C5-N7-C8-C9 -5°; C2-N4-C13-C14 -125°; N4 on C13 equatorial; hydrogen bond N7-H···O18 1.91 Å   0.00
2          C1-C2-N4-C5 173°; C2-N4-C5-O6 -171°; N4-C5-N7-C8 -177°; C5-N7-C8-C9 175°; C2-N4-C13-C14 83°; N4 on C13 equatorial; hydrogen bond N7-H···O3 1.73 Å  0.22
3          C1-C2-N4-C5 175°; C2-N4-C5-O6 -172°; N4-C5-N7-C8 -179°; C5-N7-C8-C9 178°; C2-N4-C13-C14 81°; N4 on C13 equatorial; hydrogen bond N7-H···O3 1.73 Å  2.72
4          C1-C2-N4-C5 171°; C2-N4-C5-O6 -169°; N4-C5-N7-C8 -176°; C5-N7-C8-C9 -7°; C2-N4-C13-C14 82°; N4 on C13 equatorial; hydrogen bond N7-H···O3 1.72 Å   3.97

## CC(=O)N(C(=O)Nc1ncns1)c1cnccn1

conformer  shape                                                                                                                        energy above the lowest (kcal/mol)
1          C1-C2-N4-C5 179°; C2-N4-C5-O6 179°; N4-C5-N7-C8 180°; C5-N7-C8-N9 -179°; C2-N4-C13-C14 114°; hydrogen bond N7-H···O3 1.81 Å  0.00
2          C1-C2-N4-C5 -8°; C2-N4-C5-O6 -28°; N4-C5-N7-C8 175°; C5-N7-C8-N9 -178°; C2-N4-C13-C14 56°; hydrogen bond N7-H···N18 1.96 Å   3.02